Conformers (computed, isolated molecules, atoms numbered as in the SMILES, hydrogens last, ±0.4 kJ/mol):

CC[C@@H]1CCC[C@H](C)C1:

conformer: shape, ΔE (kJ/mol)
1: C1-C2-C3-C4 -63°; C2 on C3 equatorial; C8 on C7 equatorial, 0.0
2: C1-C2-C3-C4 -174°; C2 on C3 equatorial; C8 on C7 equatorial, 0.0
3: C1-C2-C3-C4 63°; C2 on C3 equatorial; C8 on C7 equatorial, 3.5
4: C1-C2-C3-C4 -178°, 25.6
5: C1-C2-C3-C4 -60°, 25.6

FC(F)(F)c1ccnc(S)c1:

1: F1-C2-C5-C6 -152°; N8-C9-S10-H14 0°, 0.0
2: F1-C2-C5-C6 -10°; N8-C9-S10-H14 0°, 0.3

C=C[C@@H](C#N)OC(=O)Cc1ccc(OC)cc1:

1: C1-C2-C3-C4 -120°; C2-C3-O6-C7 94°; C3-O6-C7-O8 6°; O6-C7-C9-C10 73°; C7-C9-C10-C11 77°, 0.0
2: C1-C2-C3-C4 2°; C2-C3-O6-C7 83°; C3-O6-C7-O8 3°; O6-C7-C9-C10 84°; C7-C9-C10-C11 82°, 0.3
3: C1-C2-C3-C4 0°; C2-C3-O6-C7 84°; C3-O6-C7-O8 4°; O6-C7-C9-C10 84°; C7-C9-C10-C11 91°, 0.4
4: C1-C2-C3-C4 4°; C2-C3-O6-C7 156°; C3-O6-C7-O8 2°; O6-C7-C9-C10 85°; C7-C9-C10-C11 75°, 1.4
5: C1-C2-C3-C4 131°; C2-C3-O6-C7 85°; C3-O6-C7-O8 7°; O6-C7-C9-C10 77°; C7-C9-C10-C11 80°, 1.9

C=C[C@@H](O)C[C@H]([SiH3])C=C:

1: C1-C2-C3-O4 123°; C2-C3-O4-H14 -55°; C2-C3-C5-C6 67°; C3-C5-C6-Si7 -170°; C5-C6-C8-C9 20°, 0.0
2: C1-C2-C3-O4 120°; C2-C3-O4-H14 -54°; C2-C3-C5-C6 -176°; C3-C5-C6-Si7 -64°; C5-C6-C8-C9 15°, 0.3
3: C1-C2-C3-O4 120°; C2-C3-O4-H14 -54°; C2-C3-C5-C6 -176°; C3-C5-C6-Si7 -61°; C5-C6-C8-C9 -129°, 1.6
4: C1-C2-C3-O4 -9°; C2-C3-O4-H14 -58°; C2-C3-C5-C6 179°; C3-C5-C6-Si7 -64°; C5-C6-C8-C9 15°, 1.8
5: C1-C2-C3-O4 -8°; C2-C3-O4-H14 -50°; C2-C3-C5-C6 -58°; C3-C5-C6-Si7 -62°; C5-C6-C8-C9 14°, 2.3

C(=C/N1CCc2cnccc2C1)/c1cccnc1:

1: C1-C2-N3-C4 172°; C2-C1-C13-C14 -22°, 0.0
2: C1-C2-N3-C4 -59°; C2-C1-C13-C14 -22°, 0.2
3: C1-C2-N3-C4 -53°; C2-C1-C13-C14 156°, 1.1
4: C1-C2-N3-C4 175°; C2-C1-C13-C14 158°, 2.6
5: C1-C2-N3-C4 50°; C2-C1-C13-C14 -154°, 4.3

C#CC[C@@H](C=C)O/C=C/CC(=O)O:

1: C2-C3-C4-C5 176°; C3-C4-C5-C6 -108°; C3-C4-O7-C8 161°; C4-O7-C8-C9 4°; C8-C9-C10-C11 126°, 0.0
2: C2-C3-C4-C5 171°; C3-C4-C5-C6 112°; C3-C4-O7-C8 157°; C4-O7-C8-C9 7°; C8-C9-C10-C11 -128°, 0.3
3: C2-C3-C4-C5 171°; C3-C4-C5-C6 111°; C3-C4-O7-C8 158°; C4-O7-C8-C9 6°; C8-C9-C10-C11 -114°, 1.3
4: C2-C3-C4-C5 76°; C3-C4-C5-C6 -10°; C3-C4-O7-C8 77°; C4-O7-C8-C9 2°; C8-C9-C10-C11 122°, 1.6
5: C2-C3-C4-C5 69°; C3-C4-C5-C6 124°; C3-C4-O7-C8 77°; C4-O7-C8-C9 2°; C8-C9-C10-C11 120°, 2.4